# Isomers (calculated, gas phase, 298.15 K)

## C11H13NO2 (±0.2 kcal/mol)

| isomer | enthalpy above the lowest of these (kcal/mol) |
| --- | --- |
| O=C1[C@H](CO)CC[C@H]1c1ccncc1 | 0.0 |
| O=C1[C@H](CO)CC[C@@H]1c1ccncc1 | 0.4 |

## C11H13ClN2O2 (±0.7 kcal/mol)

| isomer | enthalpy above the lowest of these (kcal/mol) |
| --- | --- |
| CC(=O)NCNC(=O)Cc1ccc(Cl)cc1 | 0.0 |
| CN(Cc1ccc(Cl)cc1)C(=O)CC(N)=O | 6.4 |
| CC(=O)NCOC(=N)Cc1ccc(Cl)cc1 | 16.3 |
| CC(=O)NCC(=N)OCc1ccc(Cl)cc1 | 22.3 |
| CO/C(Cc1ccc(Cl)cc1)=N/CC(N)=O | 23.6 |
| CO/C(CC(N)=O)=N/Cc1ccc(Cl)cc1 | 24.9 |

## C8H15NO3 (±0.5 kcal/mol)

| isomer | enthalpy above the lowest of these (kcal/mol) |
| --- | --- |
| CC(C)CN(C)C(=O)CC(=O)O | 0.0 |
| CCCN(C)C(=O)CC(=O)OC | 14.3 |

## C7H10N2O (±0.2 kcal/mol)

| isomer | enthalpy above the lowest of these (kcal/mol) |
| --- | --- |
| C#C[C@H]1C(=O)N[C@@H]1N(C)C | 0.0 |
| C#C[C@H]1C(=O)N[C@H]1N(C)C | 2.0 |

## C6H6N4O3 (±0.6 kcal/mol)

| isomer | enthalpy above the lowest of these (kcal/mol) |
| --- | --- |
| CC(=O)N(C(=O)O)c1ncncn1 | 0.0 |
| COC(=O)[C@H](O)c1[nH]nnc1C#N | 49.4 |
| COC(=O)n1nc(C#N)c(OC)n1 | 61.2 |
| COC(=O)O/N=C/c1ncncn1 | 63.5 |
| CO[C@]1(C#N)c2n[nH]nc2O[C@@H]1O | 81.3 |
| CC(=O)Nc1cnc([N+](=O)[O-])nc1 | 82.6 |
| O=C(O)C#CCc1nnn(CO)n1 | 84.0 |
| CC(=O)Nc1ccc([N+](=O)[O-])nn1 | 95.5 |

## C10H12O2 (±0.5 kcal/mol)

| isomer | enthalpy above the lowest of these (kcal/mol) |
| --- | --- |
| C=C(C)C[C@H](C=O)c1ccco1 | 0.0 |
| C=CC[C@H](C=O)Cc1ccco1 | 1.8 |
| C=CCC[C@H](C=O)c1ccco1 | 2.5 |